Distorted molecules, calculated positions (Å) and forces (eV/Å, ±0.009). Atoms in the order of the SMILES, hydrogens last

CP(C)/N=C\C=C\CCl

Energy above the relaxed shape: 8.188 eV

atom x y z Fx Fy Fz
C1 -0.543 -3.291 -0.926 2.651 -5.701 -4.720
P2 -0.649 -1.819 -0.116 -0.180 3.437 1.893
C3 0.927 -1.768 0.930 -1.573 -11.239 -9.276
N4 -0.182 -0.780 -1.452 -1.580 -16.288 -1.490
C5 -0.069 0.316 -1.386 1.931 21.691 3.705
C6 -0.272 1.263 -0.063 0.159 4.130 -0.008
C7 -0.183 2.708 0.153 4.141 -8.766 -12.957
C8 -0.231 3.533 1.161 -7.300 -0.090 8.032
Cl9 1.131 4.109 1.849 3.328 2.010 1.031
H10 -1.243 -3.449 -1.839 0.689 0.689 1.835
H11 0.529 -3.476 -1.522 -2.252 0.772 1.548
H12 -0.596 -4.257 -0.345 -0.321 1.287 -0.104
H13 1.830 -1.924 0.056 -2.165 0.237 1.576
H14 0.980 -2.779 1.273 0.198 0.135 1.890
H15 1.200 -0.950 1.163 2.942 10.318 5.022
H16 0.199 1.320 -1.922 0.079 -2.722 -1.932
H17 -0.756 0.890 0.732 -1.573 -2.228 3.111
H18 0.394 3.080 -0.871 -1.380 -0.023 2.169
H19 -1.151 4.196 1.071 1.588 0.087 0.194
H20 -0.667 2.704 2.026 0.618 2.265 -1.516

Bond to hydrogen, length, relaxed length, force on H away from its neighbour:
C1–H10 1.161 1.089 -1.952
C1–H11 1.240 1.090 -2.805
C1–H12 1.129 1.091 -1.140
C3–H13 1.266 1.091 -2.661
C3–H14 1.069 1.090 0.489
C3–H15 0.893 1.089 11.658
C5–H16 1.169 1.092 -1.434
C6–H17 1.003 1.084 4.055
C7–H18 1.233 1.086 -2.454
C8–H19 1.138 1.086 -1.249
C8–H20 1.275 1.085 -2.713

C#CCCCc1ccco1

Energy above the relaxed shape: 0.940 eV

atom x y z Fx Fy Fz
C1 0.113 3.341 -0.697 0.568 0.955 -0.377
C2 -0.564 2.438 -0.320 -2.054 -2.919 1.700
C3 -1.429 1.244 0.266 3.812 2.822 -2.232
C4 -0.752 0.637 1.455 -1.757 1.238 0.068
C5 0.592 0.094 1.245 2.656 0.716 -0.627
C6 0.692 -0.976 0.232 -0.274 -0.434 -2.081
C7 1.240 -0.979 -1.058 -2.231 -1.924 1.901
C8 0.788 -2.238 -1.627 0.186 -0.767 0.967
C9 0.111 -2.945 -0.651 0.108 1.661 -0.238
O10 -0.047 -2.137 0.438 1.188 0.837 0.385
H11 0.640 4.185 -1.024 0.374 0.409 -0.228
H12 -1.421 0.596 -0.556 -0.094 -1.454 -1.089
H13 -2.380 1.660 0.268 -1.886 0.391 1.111
H14 -0.800 1.346 2.252 0.445 0.593 0.628
H15 -1.403 -0.114 1.765 -1.030 -1.700 0.674
H16 0.966 -0.290 2.190 0.148 0.101 0.177
H17 1.306 0.923 0.887 -0.970 -1.168 0.637
H18 1.756 -0.196 -1.536 0.492 0.612 -0.291
H19 1.022 -2.646 -2.583 0.173 -0.023 -0.419
H20 -0.346 -3.908 -0.478 0.146 0.055 -0.665

Bond to hydrogen, length, relaxed length, force on H away from its neighbour:
C1–H11 1.047 1.060 0.589
C3–H12 1.047 1.091 1.755
C3–H13 1.038 1.091 1.887
C4–H14 1.068 1.091 0.842
C4–H15 1.041 1.090 2.071
C5–H16 1.086 1.091 0.169
C5–H17 1.151 1.089 -1.641
C7–H18 1.053 1.077 0.829
C8–H19 1.065 1.075 0.423
C9–H20 1.080 1.074 -0.217

Fc1ccc([C@@H](F)CBr)cc1

Energy above the relaxed shape: 1.584 eV

atom x y z Fx Fy Fz
F1 -2.796 2.042 1.751 1.103 0.628 -0.431
C2 -1.677 1.442 1.227 -0.915 1.625 -0.231
C3 -1.677 0.133 1.406 1.901 -6.540 0.182
C4 -0.637 -0.749 0.839 -0.842 5.067 0.291
C5 0.334 -0.031 0.104 -0.062 -3.952 0.271
C6 1.470 -0.803 -0.488 -1.316 0.671 -0.782
F7 1.990 -1.600 0.480 0.365 -1.092 0.072
C8 1.121 -1.552 -1.784 0.621 -5.091 3.280
Br9 0.638 -0.454 -3.147 -0.442 1.059 -1.498
C10 0.289 1.282 -0.101 0.605 4.758 -0.710
C11 -0.693 2.093 0.485 -0.631 -4.561 0.860
H12 -2.362 -0.441 2.031 -0.315 0.872 -0.154
H13 -0.493 -1.759 1.089 -0.256 -1.058 0.180
H14 2.185 -0.096 -0.775 1.529 1.001 -0.251
H15 2.022 -2.241 -1.984 -1.117 1.396 -0.296
H16 0.313 -2.368 -1.516 1.059 1.836 -0.740
H17 1.079 1.851 -0.713 -1.198 -1.256 0.928
H18 -0.866 3.042 0.304 -0.090 4.636 -0.969

Bond to hydrogen, length, relaxed length, force on H away from its neighbour:
C3–H12 1.091 1.079 -0.349
C4–H13 1.050 1.081 1.025
C6–H14 1.046 1.090 1.791
C8–H15 1.152 1.084 -1.658
C8–H16 1.179 1.085 -2.164
C10–H17 1.150 1.082 -1.938
C11–H18 0.981 1.080 4.677